# Calculated enthalpies of isomers (isolated molecules, 298.15 K)

## C6H12BrO2P (±0.009 eV)

{"isomer": "CP(C)(=O)[C@@H]1C[C@H](Br)CO1", "enthalpy_above_the_lowest_of_these_ev": 0.017}
{"isomer": "CP(C)(=O)[C@@H]1C[C@@H](Br)CO1", "enthalpy_above_the_lowest_of_these_ev": 0.000}

## C3H3N7O2S (±0.02 eV)

{"isomer": "ONc1nnc(Oc2nnsn2)[nH]1", "enthalpy_above_the_lowest_of_these_ev": 0.087}
{"isomer": "ONc1nsc(Oc2nnn[nH]2)n1", "enthalpy_above_the_lowest_of_these_ev": 0.000}